Calculated bonds broken and formed (gas phase, 298.15 K, bond dissociation enthalpies in kcal/mol, machine-learned potential, ±0.6 kcal/mol):

CC(=O)OCN(C)C(=O)CC(F)(F)F + chloromethane, CCl -> methyl acetate, COC(C)=O + CN(CCl)C(=O)CC(F)(F)F
Broken: O-C in CC(=O)OCN(C)C(=O)CC(F)(F)F 83.1, C-Cl in chloromethane, CCl 83.6
Formed: O-C in methyl acetate, COC(C)=O 87.2, C-Cl in CN(CCl)C(=O)CC(F)(F)F 78.4
ΔH = 166.7 - 165.6 = 1.1 kcal/mol